Effects of one substituent, calculated (gas phase)

Length of the C#C bond

{"substituent": "cyano", "molecule": "COC(=O)CC#CCC#N", "length_of_the_c_c_bond_angstrom": 1.202}
{"substituent": "nitro", "molecule": "COC(=O)CC#CC[N+](=O)[O-]", "length_of_the_c_c_bond_angstrom": 1.203}
{"substituent": "trifluoromethyl", "molecule": "COC(=O)CC#CCC(F)(F)F", "length_of_the_c_c_bond_angstrom": 1.203}
{"substituent": "methoxycarbonyl", "molecule": "COC(=O)CC#CCC(=O)OC", "length_of_the_c_c_bond_angstrom": 1.203}
{"substituent": "ethynyl", "molecule": "C#CCC#CCC(=O)OC", "length_of_the_c_c_bond_angstrom": 1.203}
{"substituent": "acetoxy", "molecule": "COC(=O)CC#CCOC(C)=O", "length_of_the_c_c_bond_angstrom": 1.204}
{"substituent": "methylsulfonyl", "molecule": "COC(=O)CC#CCS(C)(=O)=O", "length_of_the_c_c_bond_angstrom": 1.204}
{"substituent": "chloro", "molecule": "COC(=O)CC#CCCl", "length_of_the_c_c_bond_angstrom": 1.204}
{"substituent": "acetamido", "molecule": "COC(=O)CC#CCNC(C)=O", "length_of_the_c_c_bond_angstrom": 1.204}
{"substituent": "fluoro", "molecule": "COC(=O)CC#CCF", "length_of_the_c_c_bond_angstrom": 1.204}
{"substituent": "acetyl", "molecule": "COC(=O)CC#CCC(C)=O", "length_of_the_c_c_bond_angstrom": 1.204}
{"substituent": "H", "molecule": "CC#CCC(=O)OC", "length_of_the_c_c_bond_angstrom": 1.204}
{"substituent": "bromo", "molecule": "COC(=O)CC#CCBr", "length_of_the_c_c_bond_angstrom": 1.204}
{"substituent": "formyl", "molecule": "COC(=O)CC#CCC=O", "length_of_the_c_c_bond_angstrom": 1.204}
{"substituent": "carboxy", "molecule": "COC(=O)CC#CCC(=O)O", "length_of_the_c_c_bond_angstrom": 1.204}
{"substituent": "vinyl", "molecule": "C=CCC#CCC(=O)OC", "length_of_the_c_c_bond_angstrom": 1.204}
{"substituent": "mercapto", "molecule": "COC(=O)CC#CCS", "length_of_the_c_c_bond_angstrom": 1.205}
{"substituent": "carbamoyl", "molecule": "COC(=O)CC#CCC(N)=O", "length_of_the_c_c_bond_angstrom": 1.205}
{"substituent": "methoxy", "molecule": "COCC#CCC(=O)OC", "length_of_the_c_c_bond_angstrom": 1.205}
{"substituent": "phenyl", "molecule": "COC(=O)CC#CCc1ccccc1", "length_of_the_c_c_bond_angstrom": 1.205}
{"substituent": "hydroxymethyl", "molecule": "COC(=O)CC#CCCO", "length_of_the_c_c_bond_angstrom": 1.205}
{"substituent": "hydroxy", "molecule": "COC(=O)CC#CCO", "length_of_the_c_c_bond_angstrom": 1.205}
{"substituent": "methylthio", "molecule": "COC(=O)CC#CCSC", "length_of_the_c_c_bond_angstrom": 1.205}
{"substituent": "cyclopropyl", "molecule": "COC(=O)CC#CCC1CC1", "length_of_the_c_c_bond_angstrom": 1.205}
{"substituent": "aminomethyl", "molecule": "COC(=O)CC#CCCN", "length_of_the_c_c_bond_angstrom": 1.205}
{"substituent": "methyl", "molecule": "CCC#CCC(=O)OC", "length_of_the_c_c_bond_angstrom": 1.205}
{"substituent": "ethyl", "molecule": "CCCC#CCC(=O)OC", "length_of_the_c_c_bond_angstrom": 1.205}
{"substituent": "isopropyl", "molecule": "COC(=O)CC#CCC(C)C", "length_of_the_c_c_bond_angstrom": 1.205}
{"substituent": "tert-butyl", "molecule": "COC(=O)CC#CCC(C)(C)C", "length_of_the_c_c_bond_angstrom": 1.205}
{"substituent": "dimethylamino", "molecule": "COC(=O)CC#CCN(C)C", "length_of_the_c_c_bond_angstrom": 1.206}
{"substituent": "benzyl", "molecule": "COC(=O)CC#CCCc1ccccc1", "length_of_the_c_c_bond_angstrom": 1.206}
{"substituent": "amino", "molecule": "COC(=O)CC#CCN", "length_of_the_c_c_bond_angstrom": 1.206}

Length of the C-C bond

{"substituent": "silyl", "molecule": "COC(=O)C[SiH3]", "length_of_the_c_c_bond_angstrom": 1.494}
{"substituent": "dihydroxyboryl", "molecule": "COC(=O)CB(O)O", "length_of_the_c_c_bond_angstrom": 1.496}
{"substituent": "H", "molecule": "methyl acetate, COC(C)=O", "length_of_the_c_c_bond_angstrom": 1.499}
{"substituent": "tert-butyl", "molecule": "COC(=O)CC(C)(C)C", "length_of_the_c_c_bond_angstrom": 1.503}
{"substituent": "bromo", "molecule": "COC(=O)CBr", "length_of_the_c_c_bond_angstrom": 1.504}
{"substituent": "aminomethyl", "molecule": "COC(=O)CCN", "length_of_the_c_c_bond_angstrom": 1.504}
{"substituent": "cyclobutyl", "molecule": "COC(=O)CC1CCC1", "length_of_the_c_c_bond_angstrom": 1.505}
{"substituent": "methylsulfonyl", "molecule": "COC(=O)CS(C)(=O)=O", "length_of_the_c_c_bond_angstrom": 1.505}
{"substituent": "chloromethyl", "molecule": "COC(=O)CCCl", "length_of_the_c_c_bond_angstrom": 1.506}
{"substituent": "cyanomethyl", "molecule": "COC(=O)CCC#N", "length_of_the_c_c_bond_angstrom": 1.506}
{"substituent": "2-hydroxyethyl", "molecule": "COC(=O)CCCO", "length_of_the_c_c_bond_angstrom": 1.506}
{"substituent": "allyl", "molecule": "C=CCCC(=O)OC", "length_of_the_c_c_bond_angstrom": 1.506}
{"substituent": "carboxymethyl", "molecule": "COC(=O)CCC(=O)O", "length_of_the_c_c_bond_angstrom": 1.506}
{"substituent": "2-oxopropyl", "molecule": "COC(=O)CCC(C)=O", "length_of_the_c_c_bond_angstrom": 1.506}
{"substituent": "difluoromethyl", "molecule": "COC(=O)CC(F)F", "length_of_the_c_c_bond_angstrom": 1.506}
{"substituent": "benzyl", "molecule": "COC(=O)CCc1ccccc1", "length_of_the_c_c_bond_angstrom": 1.507}
{"substituent": "hydroxy", "molecule": "COC(=O)CO", "length_of_the_c_c_bond_angstrom": 1.507}
{"substituent": "phenyl", "molecule": "COC(=O)Cc1ccccc1", "length_of_the_c_c_bond_angstrom": 1.508}
{"substituent": "4-methoxyphenyl", "molecule": "COC(=O)Cc1ccc(OC)cc1", "length_of_the_c_c_bond_angstrom": 1.508}
{"substituent": "4-fluorophenyl", "molecule": "COC(=O)Cc1ccc(F)cc1", "length_of_the_c_c_bond_angstrom": 1.509}
{"substituent": "4-chlorophenyl", "molecule": "COC(=O)Cc1ccc(Cl)cc1", "length_of_the_c_c_bond_angstrom": 1.509}
{"substituent": "trifluoromethyl", "molecule": "COC(=O)CC(F)(F)F", "length_of_the_c_c_bond_angstrom": 1.509}
{"substituent": "4-nitrophenyl", "molecule": "COC(=O)Cc1ccc([N+](=O)[O-])cc1", "length_of_the_c_c_bond_angstrom": 1.510}
{"substituent": "4-cyanophenyl", "molecule": "COC(=O)Cc1ccc(C#N)cc1", "length_of_the_c_c_bond_angstrom": 1.510}
{"substituent": "isopropenyl", "molecule": "C=C(C)CC(=O)OC", "length_of_the_c_c_bond_angstrom": 1.511}
{"substituent": "2-thienyl", "molecule": "COC(=O)Cc1cccs1", "length_of_the_c_c_bond_angstrom": 1.511}
{"substituent": "fluoro", "molecule": "COC(=O)CF", "length_of_the_c_c_bond_angstrom": 1.512}
{"substituent": "chloro", "molecule": "COC(=O)CCl", "length_of_the_c_c_bond_angstrom": 1.513}
{"substituent": "nitro", "molecule": "COC(=O)C[N+](=O)[O-]", "length_of_the_c_c_bond_angstrom": 1.514}
{"substituent": "amino", "molecule": "COC(=O)CN", "length_of_the_c_c_bond_angstrom": 1.516}
{"substituent": "methoxy", "molecule": "COCC(=O)OC", "length_of_the_c_c_bond_angstrom": 1.518}

Length of the C=O bond

{"substituent": "acetoxy", "molecule": "CC(=O)ONC(=O)NCc1ccccc1", "length_of_the_c_o_bond_angstrom": 1.211}
{"substituent": "fluoromethyl", "molecule": "O=C(NCF)NCc1ccccc1", "length_of_the_c_o_bond_angstrom": 1.216}
{"substituent": "chloromethyl", "molecule": "O=C(NCCl)NCc1ccccc1", "length_of_the_c_o_bond_angstrom": 1.216}
{"substituent": "H", "molecule": "NC(=O)NCc1ccccc1", "length_of_the_c_o_bond_angstrom": 1.216}
{"substituent": "methoxycarbonyl", "molecule": "COC(=O)NC(=O)NCc1ccccc1", "length_of_the_c_o_bond_angstrom": 1.217}
{"substituent": "propargyl", "molecule": "C#CCNC(=O)NCc1ccccc1", "length_of_the_c_o_bond_angstrom": 1.217}
{"substituent": "methoxymethyl", "molecule": "COCNC(=O)NCc1ccccc1", "length_of_the_c_o_bond_angstrom": 1.218}
{"substituent": "methyl", "molecule": "CNC(=O)NCc1ccccc1", "length_of_the_c_o_bond_angstrom": 1.219}
{"substituent": "cyclobutyl", "molecule": "O=C(NCc1ccccc1)NC1CCC1", "length_of_the_c_o_bond_angstrom": 1.219}
{"substituent": "allyl", "molecule": "C=CCNC(=O)NCc1ccccc1", "length_of_the_c_o_bond_angstrom": 1.221}
{"substituent": "benzyl", "molecule": "O=C(NCc1ccccc1)NCc1ccccc1", "length_of_the_c_o_bond_angstrom": 1.221}
{"substituent": "carboxymethyl", "molecule": "O=C(O)CNC(=O)NCc1ccccc1", "length_of_the_c_o_bond_angstrom": 1.234}